Relaxed molecules: calculated positions (Å); atoms in the order of the SMILES, hydrogens last

**O=[N+]([O-])[C@H](Br)C[SiH3]**

atom x y z
O1 1.065 -1.884 -2.253
N2 0.484 -0.847 -1.972
O3 0.300 0.097 -2.716
C4 -0.040 -0.743 -0.556
Br5 -1.936 -1.118 -0.650
C6 0.254 0.604 0.041
Si7 -0.326 0.796 1.826
H8 0.412 -1.576 -0.031
H9 1.338 0.747 0.022
H10 -0.186 1.381 -0.584
H11 0.017 -0.432 2.570
H12 -1.776 1.031 1.895
H13 0.394 1.943 2.408

Double bond: O1=N2

C4 [C@H]: H8, Br5, C6 anticlockwise seen from N2

**C=C[C@H](N/C=C\[SiH3])c1ccccc1**

atom x y z
C1 2.761 -0.778 -1.219
C2 1.722 -1.569 -0.960
C3 0.606 -1.260 0.005
N4 -0.649 -1.351 -0.730
C5 -1.831 -1.306 -0.022
C6 -3.026 -0.873 -0.471
Si7 -3.335 -0.094 -2.108
C8 0.802 0.046 0.749
C9 0.259 1.238 0.279
C10 0.480 2.431 0.959
C11 1.245 2.443 2.120
C12 1.787 1.254 2.598
C13 1.564 0.065 1.915
H14 3.514 -1.077 -1.934
H15 2.889 0.173 -0.723
H16 1.617 -2.516 -1.476
H17 0.582 -2.063 0.749
H18 -0.649 -0.849 -1.606
H19 -1.734 -1.707 0.982
H20 -3.852 -0.990 0.220
H21 -4.357 0.964 -1.990
H22 -3.790 -1.052 -3.139
H23 -2.081 0.518 -2.614
H24 -0.351 1.239 -0.616
H25 0.048 3.350 0.586
H26 1.411 3.368 2.651
H27 2.377 1.253 3.504
H28 1.986 -0.859 2.290

Double bonds: C1=C2, C5=C6
Aromatic bonds: C8:C9, C8:C13, C9:C10, C10:C11, C11:C12, C12:C13

C3 [C@H]: H17, N4, C8 anticlockwise seen from C2
C5=C6 Z: N4 and Si7 on the same side

**COC(=O)C[C@](N)(O)[C@@H]1CO1**

atom x y z
C1 -2.901 -0.958 2.270
O2 -2.179 -0.047 1.430
C3 -0.935 -0.425 1.134
O4 -0.451 -1.466 1.519
C5 -0.228 0.597 0.288
C6 1.041 0.045 -0.364
N7 0.693 -1.016 -1.272
O8 1.984 -0.320 0.637
C9 1.714 1.160 -1.134
C10 1.306 1.508 -2.490
O11 2.511 0.768 -2.245
H12 -2.398 -1.063 3.228
H13 -2.971 -1.932 1.794
H14 -3.882 -0.518 2.397
H15 0.032 1.435 0.939
H16 -0.918 0.963 -0.469
H17 0.360 -1.817 -0.752
H18 1.523 -1.290 -1.782
H19 1.554 -0.990 1.181
H20 2.166 1.914 -0.502
H21 0.518 0.934 -2.958
H22 1.462 2.517 -2.847

Double bond: C3=O4